# Tautomeric equilibria (calculated, isolated molecules, 298.15 K, machine-learned potential, ±1.9 kJ/mol)

tautomer A	tautomer B	ΔH (A to B) (kJ/mol)	ΔG (A to B) (kJ/mol)
CC(C)(C)CC(=O)NCCl	CC(C)(C)C=C(O)NCCl	104.7	104.2
CC(C)(C)CC(=O)NCCl	CC(C)(C)CC(O)=NCCl	57.5	58.1
CC(C)(C)CC(=O)NCF	CC(C)(C)CC(O)=NCF	54.5	54.7
CC(C)(C)CC(=O)NCF	CC(C)(C)C=C(O)NCF	103.8	103.7
CC(C)(C)CC(=O)NCN	CC(C)(C)CC(O)=NCN	52.8	54.8
CC(C)(C)CC(=O)NCN	CC(C)(C)C=C(O)NCN	106.4	108.7
CC(C)(C)CC(=O)NCO	CC(C)(C)C=C(O)NCO	114.1	114.1
CC(C)(C)CC(=O)NCO	CC(C)(C)CC(O)=NCO	61.0	61.1